# Computed electron affinities of radicals (gas phase, 298.15 K, from a machine-learned potential, ±2 kJ/mol)

radical: anion; electron affinity (kJ/mol)
- CSc1cccc(NC(=O)[CH]O)c1: CSc1cccc(NC(=O)[CH-]O)c1; 147.5
- [O]C1COC(Cl)C1: [O-]C1COC(Cl)C1; 238.2
- N#C[CH]C(=O)Nc1cccc(F)c1: N#C[CH-]C(=O)Nc1cccc(F)c1; 298.6
- CSc1cccc([N]C(=O)CO)c1: CSc1cccc([N-]C(=O)CO)c1; 303.9
- N#CCC(=O)[N]c1cccc(F)c1: N#CCC(=O)[N-]c1cccc(F)c1; 329.0
- [O]P(=O)(O)OC=Cc1ccc(Cl)cc1: O=P([O-])(O)OC=Cc1ccc(Cl)cc1; 413.7